Conformers (calculated, gas phase, atoms numbered as in the SMILES, hydrogens last, from a machine-learned potential, ±0.1 kcal/mol)

CC[C@@H]1CCCOCC1:

| conformer | shape | energy above the lowest (kcal/mol) |
| --- | --- | --- |
| 1 | C1-C2-C3-C4 -174° | 0.00 |
| 2 | C1-C2-C3-C4 -168° | 0.25 |
| 3 | C1-C2-C3-C4 64° | 0.70 |
| 4 | C1-C2-C3-C4 60° | 0.71 |
| 5 | C1-C2-C3-C4 -58° | 1.23 |

CC#CC[C@@H](CN)c1ccc(Cl)cc1:

| conformer | shape | energy above the lowest (kcal/mol) |
| --- | --- | --- |
| 1 | C3-C4-C5-C6 63°; C4-C5-C6-N7 -175°; C5-C6-N7-H23 -68°; C4-C5-C8-C9 121° | 0.00 |
| 2 | C3-C4-C5-C6 176°; C4-C5-C6-N7 -175°; C5-C6-N7-H23 -65°; C4-C5-C8-C9 121° | 0.19 |
| 3 | C3-C4-C5-C6 175°; C4-C5-C6-N7 -178°; C5-C6-N7-H23 60°; C4-C5-C8-C9 -66° | 0.27 |
| 4 | C3-C4-C5-C6 -51°; C4-C5-C6-N7 -54°; C5-C6-N7-H23 80°; C4-C5-C8-C9 113° | 0.38 |
| 5 | C3-C4-C5-C6 -59°; C4-C5-C6-N7 -172°; C5-C6-N7-H23 -65°; C4-C5-C8-C9 104° | 0.49 |

O=[N+]([O-])c1ccccc1CNc1ncc[nH]1:

| conformer | shape | energy above the lowest (kcal/mol) |
| --- | --- | --- |
| 1 | O1-N2-C4-C5 32°; C8-C9-C10-N11 98°; C9-C10-N11-C12 -74°; C10-N11-C12-N13 -15°; hydrogen bond N11-H···O3 2.19 Å | 0.00 |
| 2 | O1-N2-C4-C5 -42°; C8-C9-C10-N11 122°; C9-C10-N11-C12 157°; C10-N11-C12-N13 112°; hydrogen bond N16-H···O3 2.14 Å | 1.43 |
| 3 | O1-N2-C4-C5 140°; C8-C9-C10-N11 120°; C9-C10-N11-C12 -83°; C10-N11-C12-N13 1° | 2.02 |
| 4 | O1-N2-C4-C5 57°; C8-C9-C10-N11 -127°; C9-C10-N11-C12 62°; C10-N11-C12-N13 67°; hydrogen bond N16-H···O1 2.28 Å | 2.30 |

C=CCC/C(=N/CCF)OC:

| conformer | shape | energy above the lowest (kcal/mol) |
| --- | --- | --- |
| 1 | C1-C2-C3-C4 0°; C2-C3-C4-C5 179°; C3-C4-C5-N6 0°; C5-N6-C7-C8 179°; N6-C7-C8-F9 180° | 0.00 |
| 2 | C1-C2-C3-C4 -114°; C2-C3-C4-C5 -70°; C3-C4-C5-N6 -7°; C5-N6-C7-C8 -165°; N6-C7-C8-F9 69° | 0.02 |
| 3 | C1-C2-C3-C4 -114°; C2-C3-C4-C5 -72°; C3-C4-C5-N6 -3°; C5-N6-C7-C8 176°; N6-C7-C8-F9 -70° | 0.36 |
| 4 | C1-C2-C3-C4 116°; C2-C3-C4-C5 179°; C3-C4-C5-N6 -3°; C5-N6-C7-C8 -174°; N6-C7-C8-F9 70° | 0.37 |
| 5 | C1-C2-C3-C4 119°; C2-C3-C4-C5 179°; C3-C4-C5-N6 -1°; C5-N6-C7-C8 -108°; N6-C7-C8-F9 68° | 0.48 |

C=CCC/C(=N\CCF)OC:

| conformer | shape | energy above the lowest (kcal/mol) |
| --- | --- | --- |
| 1 | C1-C2-C3-C4 0°; C2-C3-C4-C5 -179°; C3-C4-C5-N6 -90°; C5-N6-C7-C8 -101°; N6-C7-C8-F9 70° | 0.00 |
| 2 | C1-C2-C3-C4 118°; C2-C3-C4-C5 180°; C3-C4-C5-N6 -91°; C5-N6-C7-C8 -100°; N6-C7-C8-F9 69° | 0.01 |
| 3 | C1-C2-C3-C4 110°; C2-C3-C4-C5 -66°; C3-C4-C5-N6 108°; C5-N6-C7-C8 -177°; N6-C7-C8-F9 180° | 0.25 |
| 4 | C1-C2-C3-C4 -2°; C2-C3-C4-C5 -66°; C3-C4-C5-N6 140°; C5-N6-C7-C8 94°; N6-C7-C8-F9 -68° | 0.39 |
| 5 | C1-C2-C3-C4 -116°; C2-C3-C4-C5 -178°; C3-C4-C5-N6 94°; C5-N6-C7-C8 -175°; N6-C7-C8-F9 -180° | 0.62 |

CP(C)[C@@H]1N[C@@H]1c1ccccc1:

| conformer | shape | energy above the lowest (kcal/mol) |
| --- | --- | --- |
| 1 | C1-P2-C4-N5 160°; N5-C6-C7-C8 -3° | 0.00 |
| 2 | C1-P2-C4-N5 -76°; N5-C6-C7-C8 37° | 0.43 |
| 3 | C1-P2-C4-N5 17°; N5-C6-C7-C8 42° | 1.87 |
| 4 | C1-P2-C4-N5 45°; N5-C6-C7-C8 23° | 2.21 |
| 5 | C1-P2-C4-N5 52°; N5-C6-C7-C8 25° | 4.74 |